# Computed geometry (isolated molecules, Å, at the energy minimum)

## CC(=O)ONc1ccc(/C(O)=N\c2cccnc2)cc1, C14H13N3O3

33
C14H13N3O3
C -2.967 -0.460 1.477
C -1.790 -1.340 3.362
C -0.600 -1.497 -0.491
N -1.875 -2.644 1.323
C 0.025 -0.465 0.209
H 0.027 -0.417 -3.649
C 4.438 2.879 -1.520
C -2.152 -0.189 4.048
H 3.996 3.713 -0.985
O 2.173 2.362 -1.851
H -1.211 -2.123 3.831
C 0.640 0.599 -1.856
H -1.039 -2.283 -2.438
C 0.025 -0.433 -2.567
C 0.644 0.578 -0.464
H 4.836 2.169 -0.797
H 1.123 1.373 0.085
H -3.316 -0.558 0.456
H 5.249 3.215 -2.158
N 1.164 1.682 -2.595
C -2.912 0.773 3.394
H -1.859 -0.042 5.077
N -3.326 0.642 2.130
H 1.635 1.350 -3.435
H -1.641 -4.431 0.037
C -2.182 -1.476 2.034
C 3.419 2.173 -2.356
H -3.210 1.680 3.903
C -0.580 -1.476 -1.888
O 3.632 1.518 -3.341
C -1.257 -2.620 0.211
H 0.037 -0.473 1.289
O -1.145 -3.779 -0.474

Rotational constants (GHz): 0.581, 0.171, 0.146

## CC(=O)ONc1nonc1CNC(=O)N[C@@H]1CNC[C@H](C(F)F)C1, C12H18F2N6O4

42
C12H18F2N6O4
N 1.683 -1.610 0.631
H -4.993 0.923 2.171
H -5.055 2.818 -1.772
F 4.964 0.462 0.406
O -5.461 1.059 0.088
H 1.265 -2.143 1.381
H 3.418 -2.848 0.646
C 5.042 -0.564 -0.483
N 0.067 0.768 0.315
N -3.636 -1.113 2.261
N -4.019 1.215 2.233
H -4.193 3.875 -0.618
N -1.443 -1.194 1.742
H -0.004 -2.045 -0.515
H -3.319 2.570 -1.427
H 5.496 -0.177 -1.395
H 0.751 0.054 0.570
C 1.073 -1.965 -0.647
C 3.133 -1.792 0.595
O -3.811 2.145 1.171
C -0.849 1.154 1.362
H 1.547 -1.346 -2.642
H 3.843 -1.974 -1.443
N 0.324 0.092 -1.901
C -1.816 0.053 1.706
H -0.273 1.411 2.250
C -3.204 0.094 2.037
F 5.894 -1.482 0.052
H 3.566 -1.286 1.457
H 1.440 -2.930 -1.019
C 3.686 -1.181 -0.706
H -0.138 0.073 -2.793
O -2.544 -1.925 2.097
H -1.405 2.031 1.050
C -4.282 2.866 -1.013
O -1.464 1.327 -1.275
H 2.515 0.618 -0.557
C 2.712 -0.162 -1.290
C -4.620 1.914 0.083
C 1.401 -0.861 -1.677
H 3.135 0.324 -2.170
C -0.426 0.753 -0.961

Rotational constants (GHz): 0.518, 0.111, 0.102